Conformers, computed (isolated molecules, atoms numbered as in the SMILES, hydrogens last, from a machine-learned potential, ±0.1 kcal/mol)

C1CO[C@@H]2CCCO[C@@H]2C1

conformer  shape                                                                      energy above the lowest (kcal/mol)
1          C5 on C4 equatorial; O8 on C9 axial; O3 on C4 axial; C10 on C9 equatorial  0.00
2          C5 on C4 axial; O8 on C9 equatorial; O3 on C4 equatorial; C10 on C9 axial  4.02
3          differs in other angles                                                    6.27
4          differs in other angles                                                    7.88

C1CO[C@@H]2CCCO[C@H]2C1

conformer  shape                                                                                energy above the lowest (kcal/mol)
1          C5 on C4 equatorial; O8 on C9 equatorial; O3 on C4 equatorial; C10 on C9 equatorial  0.00
2          differs in other angles                                                              6.60

O/C=C/CCl

conformer  shape                                energy above the lowest (kcal/mol)
1          H6-O1-C2-C3 1°; C2-C3-C4-Cl5 113°    0.00
2          H6-O1-C2-C3 180°; C2-C3-C4-Cl5 113°  1.15
3          H6-O1-C2-C3 0°; C2-C3-C4-Cl5 0°      1.78
4          H6-O1-C2-C3 -179°; C2-C3-C4-Cl5 0°   2.22

COC(=O)c1cccc2c1CC[C@@H]2C(F)F

conformer  shape                                                     energy above the lowest (kcal/mol)
1          C1-O2-C3-O4 -1°; O2-C3-C5-C6 -10°; C12-C13-C14-F15 176°   0.00
2          C1-O2-C3-O4 1°; O2-C3-C5-C6 10°; C12-C13-C14-F15 -178°    0.09
3          C1-O2-C3-O4 0°; O2-C3-C5-C6 170°; C12-C13-C14-F15 58°     0.68
4          C1-O2-C3-O4 0°; O2-C3-C5-C6 -174°; C12-C13-C14-F15 -178°  0.79
5          C1-O2-C3-O4 -1°; O2-C3-C5-C6 -11°; C12-C13-C14-F15 -67°   0.99

CC(=O)COC(=O)C(O)O

conformer  shape                                                                                                                       energy above the lowest (kcal/mol)
1          C1-C2-C4-O5 3°; C2-C4-O5-C6 81°; C4-O5-C6-O7 2°; O5-C6-C8-O9 80°; C6-C8-O9-H17 176°                                         0.00
2          C1-C2-C4-O5 -179°; C2-C4-O5-C6 -68°; C4-O5-C6-O7 -16°; O5-C6-C8-O9 169°; C6-C8-O9-H17 24°; hydrogen bond O9-H···O7 2.13 Å   0.16
3          C1-C2-C4-O5 175°; C2-C4-O5-C6 -73°; C4-O5-C6-O7 -5°; O5-C6-C8-O9 -162°; C6-C8-O9-H17 -16°; hydrogen bond O9-H···O7 2.08 Å   0.75
4          C1-C2-C4-O5 20°; C2-C4-O5-C6 -153°; C4-O5-C6-O7 -3°; O5-C6-C8-O9 -76°; C6-C8-O9-H17 -174°; hydrogen bond O10-H···O7 2.20 Å  1.09

CSCC[C@@H]1C[C@@H](SC)Cc2c1csc2CN

conformer  shape                                                                                          energy above the lowest (kcal/mol)
1          C1-S2-C3-C4 177°; S2-C3-C4-C5 60°; C3-C4-C5-C6 -178°; C6-C7-S8-C9 -175°; S14-C15-C16-N17 32°   0.00
2          C1-S2-C3-C4 68°; S2-C3-C4-C5 171°; C3-C4-C5-C6 66°; C6-C7-S8-C9 -179°; S14-C15-C16-N17 -111°   0.11
3          C1-S2-C3-C4 69°; S2-C3-C4-C5 -177°; C3-C4-C5-C6 -63°; C6-C7-S8-C9 -59°; S14-C15-C16-N17 -114°  1.00
4          C1-S2-C3-C4 69°; S2-C3-C4-C5 -175°; C3-C4-C5-C6 -61°; C6-C7-S8-C9 55°; S14-C15-C16-N17 -93°    1.37
5          C1-S2-C3-C4 69°; S2-C3-C4-C5 171°; C3-C4-C5-C6 63°; C6-C7-S8-C9 -173°; S14-C15-C16-N17 85°     1.48